**Calculated heats of reaction (isolated molecules, 298.15 K, ±2 kJ/mol)**

reaction: reaction enthalpy (kJ/mol); Gibbs energy of reaction (kJ/mol)
O=C1CC1C(F)(F)F + ClCl (chlorine) -> O=C1C(Cl)C1C(F)(F)F + Cl (hydrogen chloride): -96; -95
O=C1CC1C(F)(F)F + C (methane) -> CC1CC1=O + FC(F)F (fluoroform): 23; 16
O=C1CC1C(F)(F)F + [H][H] (hydrogen) -> OC1CC1C(F)(F)F: -135; -97
O=C1CC1C(F)(F)F + C#N (hydrogen cyanide) -> N#CC1(O)CC1C(F)(F)F: -106; -58
O=C1CC1C1CC1 + [H][H] (hydrogen) -> CC(C)C1CC1=O: -159; -126
O=C1CC1C1CC1 + [H][H] (hydrogen) -> OC1CC1C1CC1: -119; -81
O=C1CC1C1CC1 + ClCl (chlorine) -> O=C1C(Cl)C1C1CC1 + Cl (hydrogen chloride): -105; -104
O=C1CC1C1CC1 + CN (methylamine) -> CN=C1CC1C1CC1 + O (water): -24; -18
O=C1CC1C1CCC1 + ClCl (chlorine) -> O=C1CC1(Cl)C1CCC1 + Cl (hydrogen chloride): -118; -116
O=C1CC1C1CCC1 + O (water) -> OC1(O)CC1C1CCC1: -71; -22
O=C1CC1C1CCC1 + CN (methylamine) -> CN=C1CC1C1CCC1 + O (water): -23; -18
O=C1CC1C1CCC1 + ClCl (chlorine) -> O=C1CC1C1CC(Cl)C1 + Cl (hydrogen chloride): -132; -131
O=C1CC1Cl + CN (methylamine) -> CN=C1CC1Cl + O (water): -28; -23
O=C1CC1Cl + O (water) -> OC1(O)CC1Cl: -80; -31
O=C1CC1Cl -> O=c1cc1 + Cl (hydrogen chloride): 58; 17
O=C1CC1Cl + O (water) -> O=C1CC1O + Cl (hydrogen chloride): 18; 20